Calculated conformers (gas phase, atoms numbered as in the SMILES, hydrogens last, ±0.4 kJ/mol)

**O=C(NC1CCN(CO)CC1)c1nnsn1**

conformer: shape, relative energy (kJ/mol)
1: O1-C2-N3-C4 4°; C2-N3-C4-C5 -155°; C6-N7-C8-O9 66°; N7-C8-O9-H25 -79°; O1-C2-C12-N13 -178°; N3 on C4 equatorial; C8 on N7 equatorial, 0.0
2: O1-C2-N3-C4 1°; C2-N3-C4-C5 63°; C6-N7-C8-O9 -68°; N7-C8-O9-H25 -53°; O1-C2-C12-N13 -179°; N3 on C4 equatorial; C8 on N7 equatorial, 7.0
3: O1-C2-N3-C4 3°; C2-N3-C4-C5 79°; C6-N7-C8-O9 -159°; N7-C8-O9-H25 48°; O1-C2-C12-N13 -177°; N3 on C4 equatorial; C8 on N7 axial, 8.7
4: O1-C2-N3-C4 1°; C2-N3-C4-C5 63°; C6-N7-C8-O9 -68°; N7-C8-O9-H25 -53°; O1-C2-C12-N13 0°; N3 on C4 equatorial; C8 on N7 equatorial, 11.7
5: O1-C2-N3-C4 -5°; C2-N3-C4-C5 -81°; C6-N7-C8-O9 -69°; N7-C8-O9-H25 180°; O1-C2-C12-N13 -4°; N3 on C4 equatorial; C8 on N7 axial, 13.0

**O=C(N[C@@H]1CCN1)N[C@@]1(C(=O)O)CNC[C@@H]1C(=O)O**

1: O1-C2-N3-C4 -149°; C2-N3-C4-C5 47°; O1-C2-N8-C9 12°; C2-N8-C9-C10 65°; N8-C9-C10-O11 8°; hydrogen bond N8-H···N7 1.99 Å; hydrogen bond O19-H···O1 1.66 Å, 0.0
2: O1-C2-N3-C4 -170°; C2-N3-C4-C5 55°; O1-C2-N8-C9 -10°; C2-N8-C9-C10 -56°; N8-C9-C10-O11 152°; hydrogen bond N8-H···N7 2.02 Å, 17.1
3: O1-C2-N3-C4 -12°; C2-N3-C4-C5 172°; O1-C2-N8-C9 -4°; C2-N8-C9-C10 -171°; N8-C9-C10-O11 12°; hydrogen bond N14-H···O1 2.27 Å, 23.1
4: O1-C2-N3-C4 -3°; C2-N3-C4-C5 171°; O1-C2-N8-C9 18°; C2-N8-C9-C10 63°; N8-C9-C10-O11 7°; hydrogen bond O19-H···O1 1.69 Å, 24.1
5: O1-C2-N3-C4 1°; C2-N3-C4-C5 168°; O1-C2-N8-C9 -163°; C2-N8-C9-C10 176°; N8-C9-C10-O11 -173°; hydrogen bond N3-H···N14 1.97 Å, 37.6

**O=C(N[C@@H]1CCN1)N[C@@]1(C(=O)O)CNC[C@H]1C(=O)O**

1: O1-C2-N3-C4 163°; C2-N3-C4-C5 162°; O1-C2-N8-C9 14°; C2-N8-C9-C10 -72°; N8-C9-C10-O11 -119°; hydrogen bond N8-H···N7 2.01 Å; hydrogen bond O12-H···O1 1.60 Å; hydrogen bond O19-H···O11 1.86 Å, 0.0
2: O1-C2-N3-C4 -152°; C2-N3-C4-C5 48°; O1-C2-N8-C9 2°; C2-N8-C9-C10 150°; N8-C9-C10-O11 117°; hydrogen bond N8-H···N7 1.94 Å; hydrogen bond O12-H···O18 1.77 Å, 2.9
3: O1-C2-N3-C4 2°; C2-N3-C4-C5 -112°; O1-C2-N8-C9 -17°; C2-N8-C9-C10 78°; N8-C9-C10-O11 127°; hydrogen bond O12-H···O1 1.64 Å, 4.0
4: O1-C2-N3-C4 142°; C2-N3-C4-C5 163°; O1-C2-N8-C9 -29°; C2-N8-C9-C10 67°; N8-C9-C10-O11 150°; hydrogen bond N8-H···N7 1.98 Å; hydrogen bond O12-H···O1 1.59 Å, 10.3
5: O1-C2-N3-C4 -11°; C2-N3-C4-C5 -91°; O1-C2-N8-C9 11°; C2-N8-C9-C10 170°; N8-C9-C10-O11 -177°, 16.0

**O=C(N[C@@H]1CCN1)N[C@]1(C(=O)O)CNC[C@@H]1C(=O)O**

1: O1-C2-N3-C4 -149°; C2-N3-C4-C5 46°; O1-C2-N8-C9 12°; C2-N8-C9-C10 63°; N8-C9-C10-O11 -171°; hydrogen bond N8-H···N7 2.05 Å; hydrogen bond N8-H···O18 2.21 Å, 0.0
2: O1-C2-N3-C4 167°; C2-N3-C4-C5 -180°; O1-C2-N8-C9 -12°; C2-N8-C9-C10 -170°; N8-C9-C10-O11 12°; hydrogen bond O12-H···N14 1.85 Å, 2.3
3: O1-C2-N3-C4 -154°; C2-N3-C4-C5 48°; O1-C2-N8-C9 5°; C2-N8-C9-C10 126°; N8-C9-C10-O11 167°; hydrogen bond N8-H···N7 1.97 Å; hydrogen bond N14-H···O1 2.12 Å, 2.4
4: O1-C2-N3-C4 3°; C2-N3-C4-C5 -125°; O1-C2-N8-C9 -14°; C2-N8-C9-C10 53°; N8-C9-C10-O11 57°; hydrogen bond O19-H···O11 1.80 Å, 5.9
5: O1-C2-N3-C4 171°; C2-N3-C4-C5 -79°; O1-C2-N8-C9 -7°; C2-N8-C9-C10 -169°; N8-C9-C10-O11 7°, 9.2

**O=C(N[C@@H]1CCN1)N[C@]1(C(=O)O)CNC[C@H]1C(=O)O**

1: O1-C2-N3-C4 -174°; C2-N3-C4-C5 63°; O1-C2-N8-C9 -19°; C2-N8-C9-C10 -69°; N8-C9-C10-O11 -14°; hydrogen bond N8-H···N7 1.95 Å; hydrogen bond O12-H···O18 2.00 Å; hydrogen bond O19-H···O1 1.67 Å, 0.0
2: O1-C2-N3-C4 13°; C2-N3-C4-C5 -160°; O1-C2-N8-C9 4°; C2-N8-C9-C10 178°; N8-C9-C10-O11 -7°, 2.0
3: O1-C2-N3-C4 -147°; C2-N3-C4-C5 47°; O1-C2-N8-C9 23°; C2-N8-C9-C10 63°; N8-C9-C10-O11 -8°; hydrogen bond N8-H···N7 1.95 Å, 6.6
4: O1-C2-N3-C4 -12°; C2-N3-C4-C5 -93°; O1-C2-N8-C9 -2°; C2-N8-C9-C10 176°; N8-C9-C10-O11 -7°, 14.9
5: O1-C2-N3-C4 11°; C2-N3-C4-C5 -164°; O1-C2-N8-C9 10°; C2-N8-C9-C10 53°; N8-C9-C10-O11 44°, 17.4

**O=C(N[C@@H]1CCN1)c1cccc2ccccc12**

1: O1-C2-N3-C4 1°; C2-N3-C4-C5 -101°; O1-C2-C8-C9 -135°, 0.0
2: O1-C2-N3-C4 14°; C2-N3-C4-C5 -154°; O1-C2-C8-C9 49°, 2.2
3: O1-C2-N3-C4 7°; C2-N3-C4-C5 -139°; O1-C2-C8-C9 -45°, 3.6
4: O1-C2-N3-C4 179°; C2-N3-C4-C5 -145°; O1-C2-C8-C9 -68°, 7.0
5: O1-C2-N3-C4 175°; C2-N3-C4-C5 -148°; O1-C2-C8-C9 116°, 10.6